Reaction energies, computed (gas phase, 298.15 K, ±0.5 kcal/mol)

reaction: ΔH (kcal/mol) | ΔG (kcal/mol)
O=C(O)[SiH2]Cc1cccs1 + chlorine, ClCl ⇌ O=C(O)[SiH2]C(Cl)c1cccs1 + hydrogen chloride, Cl: -25.4 | -24.9
O=C(O)[SiH2]Cc1cccs1 + chlorine, ClCl ⇌ O=C(O)[SiH2]Cc1cc(Cl)cs1 + hydrogen chloride, Cl: -27.9 | -27.3
O=C(O)[SiH2]Cc1cccs1 + methanol, CO ⇌ COC(=O)[SiH2]Cc1cccs1 + water, O: -5.3 | -4.0
O=C(O)[SiH2]Cc1cccs1 + nitric acid, O[N+](=O)[O-] ⇌ O=C(O)[SiH2]Cc1sccc1[N+](=O)[O-] + water, O: -30.3 | -28.4
O=CC[SiH2]O + methanol, CO ⇌ COC(O)C[SiH2]O: -11.4 | 1.6
O=CC[SiH2]O + water, O ⇌ O[SiH2]CC(O)O: -6.6 | 4.9
O=CC[SiH2]O + hydrogen peroxide, OO ⇌ O=C(O)C[SiH2]O + water, O: -89.0 | -87.6
O=CC[SiH2]O + methane, C ⇌ formaldehyde, C=O + CC[SiH2]O: 14.6 | 12.7
O=C[SiH2]CC1CC1 + hydroxylamine, NO ⇌ ON=C[SiH2]CC1CC1 + water, O: -20.6 | -18.8
O=C[SiH2]CC1CC1 + hydrogen, [H][H] ⇌ CCCC[SiH2]C=O: -36.1 | -28.7
O=C[SiH2]CC1CC1 + hydrogen cyanide, C#N ⇌ N#CC(O)[SiH2]CC1CC1: -20.3 | -8.4
O=C[SiH2]CC1CC1 + water, O ⇌ OC(O)[SiH2]CC1CC1: -8.7 | 3.2